## Conformers (calculated, gas phase, atoms numbered as in the SMILES, hydrogens last, machine-learned potential, ±0.1 kcal/mol)

### CSCC(=O)N(C)CC(C)=O

conformer,shape,ΔE (kcal/mol)
1,C1-S2-C3-C4 -54°; S2-C3-C4-O5 104°; C3-C4-N6-C7 15°; C4-N6-C8-C9 -69°; N6-C8-C9-C10 161°,0.00
2,C1-S2-C3-C4 58°; S2-C3-C4-O5 -104°; C3-C4-N6-C7 14°; C4-N6-C8-C9 -77°; N6-C8-C9-C10 170°,0.57
3,C1-S2-C3-C4 58°; S2-C3-C4-O5 -104°; C3-C4-N6-C7 14°; C4-N6-C8-C9 -75°; N6-C8-C9-C10 166°,0.58
4,C1-S2-C3-C4 65°; S2-C3-C4-O5 -95°; C3-C4-N6-C7 -2°; C4-N6-C8-C9 100°; N6-C8-C9-C10 -39°,0.78
5,C1-S2-C3-C4 61°; S2-C3-C4-O5 -106°; C3-C4-N6-C7 3°; C4-N6-C8-C9 -100°; N6-C8-C9-C10 35°,1.63

### c1cc([C@@H]2C=C[C@@H](C3CC3)C=C2)ccn1

conformer,shape,ΔE (kcal/mol)
1,C2-C3-C4-C5 63°; C6-C7-C8-C9 -153°,0.00
2,C2-C3-C4-C5 -118°; C6-C7-C8-C9 45°,1.25

### CC#CC[C@H](C(=O)O)c1ccc(C(F)(F)F)cc1

conformer,shape,ΔE (kcal/mol)
1,C3-C4-C5-C6 -178°; C4-C5-C6-O7 -28°; C5-C6-O8-H25 177°; C4-C5-C9-C10 -110°; C11-C12-C13-F14 28°,0.00
2,C3-C4-C5-C6 -179°; C4-C5-C6-O7 -30°; C5-C6-O8-H25 177°; C4-C5-C9-C10 68°; C11-C12-C13-F14 110°,0.01
3,C3-C4-C5-C6 -176°; C4-C5-C6-O7 -28°; C5-C6-O8-H25 177°; C4-C5-C9-C10 66°; C11-C12-C13-F14 140°,0.05
4,C3-C4-C5-C6 -65°; C4-C5-C6-O7 -39°; C5-C6-O8-H25 177°; C4-C5-C9-C10 -114°; C11-C12-C13-F14 -154°,0.20
5,C3-C4-C5-C6 -58°; C4-C5-C6-O7 132°; C5-C6-O8-H25 -179°; C4-C5-C9-C10 56°; C11-C12-C13-F14 -34°,1.23

### CC(=O)Nc1ccc2cc(C(N)=O)oc2c1

conformer,shape,ΔE (kcal/mol)
1,C1-C2-N4-C5 -178°; C2-N4-C5-C6 178°; C9-C10-C11-N12 179°; C10-C11-N12-H24 1°,0.00
2,C1-C2-N4-C5 178°; C2-N4-C5-C6 2°; C9-C10-C11-N12 180°; C10-C11-N12-H24 1°,1.27
3,C1-C2-N4-C5 -2°; C2-N4-C5-C6 -135°; C9-C10-C11-N12 -179°; C10-C11-N12-H24 -180°,3.26
4,C1-C2-N4-C5 176°; C2-N4-C5-C6 -176°; C9-C10-C11-N12 -14°; C10-C11-N12-H24 -25°,4.35
5,C1-C2-N4-C5 178°; C2-N4-C5-C6 1°; C9-C10-C11-N12 0°; C10-C11-N12-H24 -1°,4.86

### COC(=O)c1cccc(/C=C\CS)c1

conformer,shape,ΔE (kcal/mol)
1,C1-O2-C3-O4 0°; O2-C3-C5-C6 -179°; C8-C9-C10-C11 -144°; C10-C11-C12-S13 -111°; C11-C12-S13-H25 53°,0.00
2,C1-O2-C3-O4 0°; O2-C3-C5-C6 4°; C8-C9-C10-C11 -141°; C10-C11-C12-S13 -114°; C11-C12-S13-H25 60°,0.25
3,C1-O2-C3-O4 0°; O2-C3-C5-C6 179°; C8-C9-C10-C11 -38°; C10-C11-C12-S13 110°; C11-C12-S13-H25 -49°,0.29
4,C1-O2-C3-O4 0°; O2-C3-C5-C6 0°; C8-C9-C10-C11 41°; C10-C11-C12-S13 -102°; C11-C12-S13-H25 -54°,0.55
5,C1-O2-C3-O4 0°; O2-C3-C5-C6 180°; C8-C9-C10-C11 42°; C10-C11-C12-S13 -103°; C11-C12-S13-H25 -54°,0.60

### NC[C@H]1CCN1

conformer,shape,ΔE (kcal/mol)
1,H7-N1-C2-C3 -173°; N1-C2-C3-C4 -49°,0.00
2,H7-N1-C2-C3 67°; N1-C2-C3-C4 -165°,0.27
3,H7-N1-C2-C3 -45°; N1-C2-C3-C4 -52°,0.31
4,H7-N1-C2-C3 -58°; N1-C2-C3-C4 70°,1.31
5,H7-N1-C2-C3 78°; N1-C2-C3-C4 -52°,2.57